# Calculated geometry of CC(=O)[C@@H](N)C(=O)NNC(C)(C)[C@]1(Cl)CCS1, C10H18ClN3O2S (gas phase, Å, at the energy minimum)

35
CC(=O)[C@@H](N)C(=O)NNC(C)(C)[C@]1(Cl)CCS1
C 3.4095 -1.8859 -1.3794
C 2.7580 -2.5601 -0.2090
O 3.3664 -2.8536 0.7955
C 1.2601 -2.8935 -0.3031
N 0.7913 -3.4441 0.9529
C 0.4954 -1.6340 -0.7183
O 0.5169 -1.2072 -1.8624
N -0.1616 -1.0379 0.2966
N -1.0515 0.0147 0.0329
C -0.4917 1.3303 0.4403
C 0.8345 1.6292 -0.2507
C -0.3340 1.3174 1.9552
C -1.5625 2.3552 0.0268
Cl -1.0448 4.0090 0.5337
C -3.0197 2.1163 0.4597
C -3.6523 2.5022 -0.8835
S -2.0396 2.3426 -1.7409
H 3.1065 -2.3503 -2.3152
H 3.0752 -0.8499 -1.4320
H 4.4867 -1.9217 -1.2524
H 1.1540 -3.5792 -1.1488
H 0.2732 -4.2970 0.8088
H 1.5976 -3.6480 1.5336
H -0.3325 -1.6063 1.1121
H -1.1671 0.0245 -0.9798
H 1.5518 0.8455 -0.0101
H 1.2407 2.5808 0.0843
H 0.7105 1.6542 -1.3338
H 0.3703 0.5371 2.2408
H 0.0501 2.2698 2.3100
H -1.2896 1.1164 2.4396
H -3.1544 1.0573 0.6650
H -3.3316 2.7091 1.3159
H -4.0028 3.5298 -0.9214
H -4.4126 1.8274 -1.2630

Rotational constants (GHz): 0.803, 0.191, 0.186